Distorted molecules: calculated positions (Å), relaxed positions (Å), forces (eV/Å, ±0.009) and work on the way back, half of force times distance (eV); atoms in the order of the SMILES, hydrogens last

**N/C=C\[C@H]1C[C@H]1c1cccs1**

Positions:
N1 2.270 1.983 0.356
C2 0.860 2.346 0.102
C3 -0.140 1.743 0.767
C4 0.349 0.471 1.529
C5 -0.842 -0.555 2.158
C6 0.212 -0.992 1.053
C7 -0.127 -1.120 -0.292
C8 -1.340 -1.323 -0.808
C9 -1.379 -1.625 -2.287
C10 -0.191 -1.383 -2.782
S11 0.910 -1.099 -1.530
H12 2.511 1.085 0.544
H13 2.735 2.165 -0.568
H14 0.547 3.180 -0.513
H15 -1.044 1.967 0.622
H16 0.921 0.624 2.424
H17 -1.796 -0.166 1.609
H18 -0.990 -0.747 3.156
H19 0.888 -1.516 1.566
H20 -2.306 -1.591 -0.184
H21 -2.376 -1.931 -2.855
H22 0.254 -1.466 -3.613

Relaxed positions:
N1 2.236 2.009 0.176
C2 0.880 2.317 0.112
C3 -0.076 1.667 0.787
C4 0.230 0.509 1.658
C5 -0.860 -0.430 2.076
C6 0.176 -0.919 1.106
C7 -0.196 -1.159 -0.302
C8 -1.416 -1.475 -0.832
C9 -1.392 -1.625 -2.246
C10 -0.149 -1.424 -2.772
S11 0.989 -1.043 -1.549
H12 2.429 1.057 0.441
H13 2.758 2.269 -0.643
H14 0.637 3.180 -0.492
H15 -1.097 2.009 0.699
H16 1.018 0.668 2.385
H17 -1.844 -0.224 1.679
H18 -0.845 -0.831 3.077
H19 0.919 -1.594 1.509
H20 -2.300 -1.603 -0.225
H21 -2.255 -1.878 -2.844
H22 0.156 -1.482 -3.802

Forces:
N1 -1.435 4.999 -3.929
C2 0.444 -1.176 1.588
C3 8.844 -4.126 1.206
C4 -3.589 -0.250 1.982
C5 -0.743 3.277 -7.073
C6 -2.193 4.246 3.869
C7 -2.312 -1.089 -0.699
C8 -5.286 -2.688 -1.025
C9 -4.627 0.276 2.051
C10 -0.358 0.348 4.984
S11 4.311 0.797 -1.825
H12 -0.209 -3.290 0.991
H13 -0.207 0.053 1.395
H14 1.096 0.189 -0.184
H15 -7.031 1.614 -0.868
H16 1.057 0.284 -0.283
H17 1.526 -1.065 1.350
H18 0.575 -0.892 1.954
H19 2.950 -2.564 0.809
H20 2.191 0.905 -1.122
H21 2.464 0.808 1.320
H22 2.534 -0.653 -6.492

Work:
N1 0.443
C2 0.029
C3 0.452
C4 0.337
C5 0.501
C6 0.297
C7 0.104
C8 0.417
C9 0.072
C10 0.010
S11 0.210
H12 0.004
H13 -0.052
H14 0.047
H15 0.187
H16 0.063
H17 0.042
H18 0.002
H19 0.123
H20 0.024
H21 0.178
H22 0.495

Sum of the work: 3.985 eV. Energy above the relaxed shape: 4.101 eV

**C=C(C)/C=C/CBr**

Positions:
C1 -0.267 -1.449 -1.655
C2 -0.171 -0.950 -0.569
C3 -0.445 -1.666 0.782
C4 0.026 0.311 -0.583
C5 0.211 1.055 0.686
C6 0.643 2.403 0.329
Br7 2.366 2.738 1.343
H8 -0.226 -1.215 -2.741
H9 -0.687 -2.833 -1.825
H10 0.184 -1.887 1.586
H11 -1.470 -1.284 1.195
H12 -0.799 -2.780 0.611
H13 0.232 0.756 -1.539
H14 0.028 0.710 1.634
H15 -0.097 3.110 1.288
H16 0.492 2.778 -0.416

Relaxed positions:
C1 -0.376 -1.712 -1.721
C2 -0.284 -1.071 -0.547
C3 -0.554 -1.763 0.755
C4 0.090 0.340 -0.527
C5 0.182 1.097 0.575
C6 0.549 2.530 0.530
Br7 2.265 2.830 1.437
H8 -0.178 -1.200 -2.653
H9 -0.650 -2.757 -1.773
H10 0.321 -1.721 1.405
H11 -1.378 -1.287 1.286
H12 -0.810 -2.807 0.588
H13 0.303 0.793 -1.491
H14 -0.010 0.676 1.554
H15 -0.150 3.163 1.067
H16 0.681 2.892 -0.484

Forces:
C1 -2.918 -11.865 -12.450
C2 -0.923 -3.958 10.348
C3 -4.934 -2.523 -1.567
C4 2.664 9.990 5.920
C5 0.234 -0.525 -8.858
C6 0.059 -4.569 21.646
Br7 -0.136 0.041 -1.022
H8 0.276 1.030 1.445
H9 1.406 3.835 0.953
H10 1.826 1.003 0.883
H11 2.007 -0.097 -0.489
H12 0.718 1.964 -0.509
H13 0.047 0.736 0.061
H14 -0.169 -0.742 1.903
H15 1.884 -1.383 -3.160
H16 -2.042 7.062 -15.103

Work:
C1 2.130
C2 0.405
C3 0.412
C4 0.396
C5 0.477
C6 1.883
Br7 -0.039
H8 0.078
H9 0.197
H10 0.128
H11 0.070
H12 -0.025
H13 0.017
H14 -0.060
H15 0.263
H16 0.723

Sum of the work: 7.055 eV. Energy above the relaxed shape: 7.584 eV

**CC(=O)OC/C(=N\O)c1cccs1**

Positions:
C1 -1.711 -0.452 2.957
C2 -0.983 0.483 1.922
O3 -0.158 1.359 2.264
O4 -1.475 0.244 0.601
C5 -0.912 1.424 -0.263
C6 -0.367 0.412 -1.444
N7 -0.901 0.241 -2.637
O8 -2.054 0.917 -2.811
C9 0.932 -0.185 -1.291
C10 1.820 0.004 -0.019
C11 2.938 -0.897 -0.228
C12 2.859 -1.615 -1.327
S13 1.442 -1.261 -2.377
H14 -2.794 -0.204 3.115
H15 -1.590 -1.540 2.329
H16 -1.036 -0.531 3.853
H17 -0.276 2.090 0.151
H18 -1.820 1.800 -0.797
H19 -2.548 0.674 -3.563
H20 1.494 0.641 0.644
H21 3.556 -0.901 0.576
H22 3.633 -2.362 -1.859

Relaxed positions:
C1 -1.655 -0.500 2.858
C2 -1.009 0.488 1.936
O3 -0.177 1.298 2.253
O4 -1.498 0.355 0.686
C5 -0.995 1.254 -0.315
C6 -0.395 0.438 -1.425
N7 -0.937 0.268 -2.577
O8 -2.170 0.911 -2.695
C9 0.885 -0.224 -1.202
C10 1.729 -0.073 -0.129
C11 2.896 -0.874 -0.237
C12 2.910 -1.615 -1.384
S13 1.517 -1.350 -2.342
H14 -2.685 -0.193 3.038
H15 -1.675 -1.484 2.398
H16 -1.113 -0.523 3.797
H17 -0.250 1.909 0.130
H18 -1.833 1.833 -0.682
H19 -2.424 0.692 -3.593
H20 1.524 0.585 0.703
H21 3.683 -0.897 0.501
H22 3.670 -2.300 -1.720

Forces:
C1 1.868 -2.385 -2.639
C2 -0.489 1.059 0.995
O3 -2.248 -2.599 -1.524
O4 2.425 3.620 2.625
C5 -4.131 -6.567 -5.117
C6 -0.075 2.827 -0.368
N7 0.834 -0.753 1.267
O8 -0.827 2.079 2.084
C9 0.636 2.518 5.814
C10 -1.066 -4.927 -9.250
C11 -3.207 2.828 1.352
C12 1.445 -3.383 -4.987
S13 2.865 -2.054 0.009
H14 1.306 -0.218 -0.113
H15 -0.789 2.696 2.021
H16 -1.179 0.261 -0.740
H17 1.943 1.550 1.571
H18 0.771 0.326 1.156
H19 0.104 -1.089 -1.438
H20 -0.963 3.030 3.850
H21 2.579 -0.678 1.646
H22 -1.800 1.858 1.788

Work:
C1 0.240
C2 0.016
O3 0.109
O4 0.285
C5 0.863
C6 0.034
N7 0.013
O8 0.163
C9 0.195
C10 0.747
C11 0.094
C12 0.179
S13 0.199
H14 0.074
H15 0.179
H16 0.067
H17 -0.132
H18 0.067
H19 0.018
H20 0.014
H21 0.101
H22 0.149

Sum of the work: 3.673 eV. Energy above the relaxed shape: 3.936 eV

**CCCC(=O)CC(=O)OC**

Positions:
C1 2.716 0.933 0.216
C2 2.528 -0.206 1.150
C3 1.128 -0.889 0.948
C4 -0.022 0.011 1.382
O5 0.097 0.956 2.078
C6 -1.407 -0.358 0.838
C7 -1.585 0.006 -0.605
O8 -0.700 0.459 -1.271
O9 -2.800 -0.159 -1.010
C10 -3.088 0.195 -2.352
H11 2.002 1.720 0.358
H12 2.661 0.591 -0.831
H13 3.737 1.336 0.358
H14 3.282 -1.012 1.004
H15 2.555 0.139 2.210
H16 0.962 -1.138 -0.109
H17 1.012 -1.813 1.510
H18 -1.551 -1.507 0.826
H19 -2.173 0.041 1.464
H20 -2.458 -0.409 -3.046
H21 -4.115 -0.042 -2.512
H22 -2.905 1.220 -2.491

Relaxed positions:
C1 2.750 0.924 0.202
C2 2.498 -0.238 1.153
C3 1.139 -0.880 0.927
C4 -0.021 -0.010 1.350
O5 0.103 0.943 2.083
C6 -1.393 -0.408 0.836
C7 -1.572 0.009 -0.601
O8 -0.707 0.460 -1.308
O9 -2.833 -0.192 -1.003
C10 -3.090 0.186 -2.362
H11 2.017 1.714 0.354
H12 2.679 0.597 -0.835
H13 3.741 1.347 0.357
H14 3.268 -1.000 1.018
H15 2.562 0.105 2.185
H16 1.000 -1.148 -0.122
H17 1.042 -1.809 1.500
H18 -1.532 -1.490 0.890
H19 -2.161 0.067 1.443
H20 -2.464 -0.391 -3.037
H21 -4.138 -0.031 -2.529
H22 -2.887 1.244 -2.502

Forces:
C1 1.454 0.128 -1.016
C2 -1.282 -1.712 1.171
C3 0.446 0.845 -0.133
C4 -0.445 -1.891 -1.884
O5 0.357 1.828 1.513
C6 0.351 -2.744 -0.169
C7 1.245 0.909 1.235
O8 0.825 0.250 -0.933
O9 -2.029 -0.715 0.005
C10 0.924 -1.515 -0.709
H11 -0.350 0.339 0.123
H12 -0.077 0.172 0.344
H13 -0.526 0.050 -0.122
H14 -0.298 0.714 0.152
H15 0.205 -0.287 -0.721
H16 0.103 0.038 0.209
H17 0.165 -0.145 0.140
H18 0.296 1.595 0.314
H19 -0.549 0.414 0.292
H20 -0.436 0.576 0.504
H21 -0.647 -0.118 -0.007
H22 0.267 1.270 -0.310

Work:
C1 0.031
C2 0.048
C3 0.008
C4 0.050
O5 -0.007
C6 0.071
C7 0.012
O8 0.014
O9 0.045
C10 0.009
H11 -0.004
H12 -0.001
H13 -0.001
H14 0.007
H15 0.015
H16 0.000
H17 0.001
H18 0.026
H19 -0.001
H20 0.009
H21 0.007
H22 0.019

Sum of the work: 0.361 eV. Energy above the relaxed shape: 0.365 eV